Reaction thermochemistry (calculated, gas phase, 298.15 K, ±4 kJ/mol)

reaction	type	reaction enthalpy (kJ/mol)	ΔG (kJ/mol)	log10 K
CC(C)CCc1cccc(C(F)(F)F)c1 + ClCl → CC(C)(Cl)CCc1cccc(C(F)(F)F)c1 + Cl	chlorination of a saturated carbon	-141	-137	23.9
CC(C)CCc1cccc(C(F)(F)F)c1 + ClCl → CC(C)CCc1cc(C(F)(F)F)ccc1Cl + Cl	chlorination of the aromatic ring	-123	-121	21.2
CC(C)CCc1cccc(C(F)(F)F)c1 + C → CCC + CCCc1cccc(C(F)(F)F)c1	exchange of groups with methane	18	7	-1.3
CC(C)CCc1cccc(C(F)(F)F)c1 + ClCl → CC(C)CCc1cc(Cl)cc(C(F)(F)F)c1 + Cl	chlorination of the aromatic ring	-120	-118	20.6
CC(C)CCc1cccc(C(N)=O)c1 + O[N+](=O)[O-] → CC(C)CCc1cc(C(N)=O)ccc1[N+](=O)[O-] + O	nitration of the aromatic ring with nitric acid	-115	-109	19.1
CC(C)CCc1cccc(C(N)=O)c1 + O[N+](=O)[O-] → CC(C)CCc1cc(C(N)=O)cc([N+](=O)[O-])c1 + O	nitration of the aromatic ring with nitric acid	-128	-121	21.2
CC(C)CCc1cccc(C(N)=O)c1 + ClCl → CC(C)(Cl)CCc1cccc(C(N)=O)c1 + Cl	chlorination of a saturated carbon	-141	-137	24.1
CC(C)CCc1cccc(C(N)=O)c1 + ClCl → CC(C)CCc1ccc(Cl)c(C(N)=O)c1 + Cl	chlorination of the aromatic ring	-113	-110	19.3
CC(C)CCc1cccc(CN)c1 + ClCl → CC(C)C(Cl)Cc1cccc(CN)c1 + Cl	chlorination of a saturated carbon	-134	-130	22.7
CC(C)CCc1cccc(CN)c1 + ClCl → CC(C)CCc1cccc(CN)c1Cl + Cl	chlorination of the aromatic ring	-128	-124	21.7
CC(C)CCc1cccc(CN)c1 + O[N+](=O)[O-] → CC(C)CCc1cc(CN)ccc1[N+](=O)[O-] + O	nitration of the aromatic ring with nitric acid	-122	-115	20.2
CC(C)CCc1cccc(CN)c1 + O[N+](=O)[O-] → CC(C)CCc1cccc(CN)c1[N+](=O)[O-] + O	nitration of the aromatic ring with nitric acid	-120	-111	19.5
CC(C)CCc1cccc(Cc2ccccc2)c1 + O[N+](=O)[O-] → CC(C)CCc1cccc(Cc2ccc([N+](=O)[O-])cc2)c1 + O	nitration of the aromatic ring with nitric acid	-127	-120	21.1
CC(C)CCc1cccc(Cc2ccccc2)c1 + C → Cc1cccc(CCC(C)C)c1 + Cc1ccccc1	exchange of groups with methane	15	-3	0.6
CC(C)CCc1cccc(Cc2ccccc2)c1 + C → CCC(C)C + Cc1cccc(Cc2ccccc2)c1	exchange of groups with methane	18	2	-0.3
CC(C)CCc1cccc(Cc2ccccc2)c1 + ClCl → CC(C)C(Cl)Cc1cccc(Cc2ccccc2)c1 + Cl	chlorination of a saturated carbon	-129	-126	22.1
CC(C)CCc1cccc(N(C)C)c1 + O[N+](=O)[O-] → CC(C)CCc1cc(N(C)C)cc([N+](=O)[O-])c1 + O	nitration of the aromatic ring with nitric acid	-135	-129	22.7
CC(C)CCc1cccc(N(C)C)c1 + ClCl → CC(C)CCc1cc(N(C)C)ccc1Cl + Cl	chlorination of the aromatic ring	-126	-123	21.5
CC(C)CCc1cccc(N(C)C)c1 + C → CC(C)C + CCc1cccc(N(C)C)c1	exchange of groups with methane	12	3	-0.5
CC(C)CCc1cccc(N(C)C)c1 + ClCl → CC(CCl)CCc1cccc(N(C)C)c1 + Cl	chlorination of a saturated carbon	-121	-117	20.5
CC(C)CCc1cccc(N)c1 + ClCl → CC(C)(Cl)CCc1cccc(N)c1 + Cl	chlorination of a saturated carbon	-142	-137	24.1
CC(C)CCc1cccc(N)c1 + C → CC(C)C + CCc1cccc(N)c1	exchange of groups with methane	11	3	-0.6
CC(C)CCc1cccc(N)c1 + ClCl → CC(C)CCc1cc(N)ccc1Cl + Cl	chlorination of the aromatic ring	-124	-122	21.3
CC(C)CCc1cccc(N)c1 + C → CC + CCCCc1cccc(N)c1	exchange of groups with methane	18	12	-2.1
CC(C)CCc1cccc(S(C)(=O)=O)c1 + O[N+](=O)[O-] → CC(C)CCc1ccc([N+](=O)[O-])c(S(C)(=O)=O)c1 + O	nitration of the aromatic ring with nitric acid	-97	-89	15.7
CC(C)CCc1cccc(S(C)(=O)=O)c1 + C → CC + CCCCc1cccc(S(C)(=O)=O)c1	exchange of groups with methane	18	12	-2.1
CC(C)CCc1cccc(S(C)(=O)=O)c1 + ClCl → CC(C)CCc1cccc(S(C)(=O)=O)c1Cl + Cl	chlorination of the aromatic ring	-107	-103	18.1
CC(C)CCc1cccc(S(C)(=O)=O)c1 + ClCl → CC(C)CCc1ccc(Cl)c(S(C)(=O)=O)c1 + Cl	chlorination of the aromatic ring	-107	-103	18.1
CC(C)CCc1cccc(S)c1 + ClCl → CC(C)CCc1cc(S)ccc1Cl + Cl	chlorination of the aromatic ring	-124	-122	21.4
CC(C)CCc1cccc(S)c1 + ClCl → CC(C)CC(Cl)c1cccc(S)c1 + Cl	chlorination of a saturated carbon	-126	-123	21.6
CC(C)CCc1cccc(S)c1 + O[N+](=O)[O-] → CC(C)CCc1cc(S)cc([N+](=O)[O-])c1 + O	nitration of the aromatic ring with nitric acid	-128	-120	21.1
CC(C)CCc1cccc(S)c1 + ClCl → CC(C)C(Cl)Cc1cccc(S)c1 + Cl	chlorination of a saturated carbon	-132	-129	22.6
CC(C)CCc1cccc([N+](=O)[O-])c1 + O[N+](=O)[O-] → CC(C)CCc1cc([N+](=O)[O-])ccc1[N+](=O)[O-] + O	nitration of the aromatic ring with nitric acid	-108	-102	17.9
CC(C)CCc1cccc([N+](=O)[O-])c1 + C → CC + CCCCc1cccc([N+](=O)[O-])c1	exchange of groups with methane	17	10	-1.8
CC(C)CCc1cccc([N+](=O)[O-])c1 + 3 [H][H] → CC(C)CCc1cccc(N)c1 + 2 O	reduction of the nitro group with hydrogen	-455	-443	77.6
CC(C)CCc1cccc([N+](=O)[O-])c1 + O[N+](=O)[O-] → CC(C)CCc1ccc([N+](=O)[O-])c([N+](=O)[O-])c1 + O	nitration of the aromatic ring with nitric acid	-82	-76	13.2
CC(C)c1cccc(CCC#N)c1 + ClCl → CC(C)c1ccc(Cl)c(CCC#N)c1 + Cl	chlorination of the aromatic ring	-127	-124	21.7
CC(C)c1cccc(CCC#N)c1 + C → C#N + CCCc1cccc(C(C)C)c1	exchange of groups with methane	43	41	-7.1
CC(C)c1cccc(CCC#N)c1 + ClCl → CC(C)c1cccc(CCC#N)c1Cl + Cl	chlorination of the aromatic ring	-123	-119	20.8
CC(C)c1cccc(CCC#N)c1 + O[N+](=O)[O-] → CC(C)c1cccc(CCC#N)c1[N+](=O)[O-] + O	nitration of the aromatic ring with nitric acid	-115	-108	18.9
CC(C)c1cccc(CCC(N)=O)c1 + ClCl → CC(C)c1cccc(CC(Cl)C(N)=O)c1 + Cl	chlorination of a saturated carbon	-123	-119	20.9
CC(C)c1cccc(CCC(N)=O)c1 + O[N+](=O)[O-] → CC(C)c1cc(CCC(N)=O)cc([N+](=O)[O-])c1 + O	nitration of the aromatic ring with nitric acid	-132	-127	22.2
CC(C)c1cccc(CCC(N)=O)c1 + C → CC(N)=O + CCc1cccc(C(C)C)c1	exchange of groups with methane	18	1	-0.2
CC(C)c1cccc(CCC(N)=O)c1 + ClCl → CC(C)c1cc(Cl)cc(CCC(N)=O)c1 + Cl	chlorination of the aromatic ring	-124	-123	21.5
CC(C)c1cccc(CCC2CC2)c1 + ClCl → CC(C)(Cl)c1cccc(CCC2CC2)c1 + Cl	chlorination of a saturated carbon	-132	-126	22.1
CC(C)c1cccc(CCC2CC2)c1 + C → CC + CCc1cccc(CCC2CC2)c1	exchange of groups with methane	16	11	-1.9
CC(C)c1cccc(CCC2CC2)c1 + ClCl → CC(C)c1cccc(CCC2CC2)c1Cl + Cl	chlorination of the aromatic ring	-124	-120	20.9
CC(C)c1cccc(CCC2CC2)c1 + ClCl → CC(C)c1cc(Cl)cc(CCC2CC2)c1 + Cl	chlorination of the aromatic ring	-126	-123	21.6